## Vibrations (calculated, gas phase, harmonic)

### N#CC[C@@](N)(C#N)Cc1cccs1, C9H9N3S

Harmonic vibrations (cm^-1): 33, 56, 73, 91, 127, 162, 183, 245, 275, 294, 339, 367, 394, 403, 476, 499, 569, 578, 602, 682, 712, 722, 736, 762, 855, 869, 871, 918, 920, 924, 953, 1024, 1059, 1086, 1103, 1177, 1209, 1230, 1274, 1287, 1331, 1364, 1376, 1400, 1462, 1475, 1479, 1578, 1666, 2276, 2302, 3052, 3073, 3107, 3130, 3214, 3229, 3257, 3494, 3580
Zero-point energy: 437 kJ/mol
Entropy at 298.15 K (vibrations below 60 cm^-1 counted as 60): 470.7 J/(mol K)
Rotational constants (GHz): 1.668, 0.409, 0.366

### N#CC[C@@](N)(C#N)Oc1ccccc1, C10H9N3O

Harmonic vibrations (cm^-1): 23, 59, 83, 99, 118, 167, 189, 268, 296, 352, 365, 370, 407, 423, 471, 502, 510, 554, 594, 626, 656, 712, 743, 798, 821, 853, 853, 916, 941, 945, 990, 1008, 1019, 1020, 1044, 1047, 1095, 1174, 1186, 1230, 1240, 1291, 1305, 1316, 1348, 1393, 1465, 1488, 1529, 1639, 1643, 1669, 2293, 2304, 3092, 3150, 3188, 3195, 3203, 3212, 3217, 3509, 3605
Zero-point energy: 459 kJ/mol
Entropy at 298.15 K (vibrations below 60 cm^-1 counted as 60): 467.8 J/(mol K)
Rotational constants (GHz): 1.161, 0.520, 0.396

### N#CC[C@@](N)(F)C#N, C4H4FN3

Harmonic vibrations (cm^-1): 77, 115, 178, 198, 349, 360, 382, 408, 442, 506, 582, 596, 788, 800, 903, 945, 1021, 1051, 1245, 1298, 1321, 1405, 1467, 1675, 2304, 2307, 3092, 3149, 3527, 3627
Zero-point energy: 216 kJ/mol
Entropy at 298.15 K (vibrations below 60 cm^-1 counted as 60): 366.3 J/(mol K)
Rotational constants (GHz): 4.470, 1.308, 1.265

### N#CC[C@@](N)(S)C#N, C4H5N3S

Harmonic vibrations (cm^-1): 86, 115, 154, 182, 258, 304, 314, 348, 370, 393, 476, 512, 575, 652, 858, 863, 902, 950, 1009, 1042, 1194, 1266, 1301, 1380, 1465, 1668, 2296, 2300, 2686, 3080, 3143, 3499, 3590
Zero-point energy: 235 kJ/mol
Entropy at 298.15 K (vibrations below 60 cm^-1 counted as 60): 384.6 J/(mol K)
Rotational constants (GHz): 2.688, 1.281, 1.086

### N#CCC[C@@](N)(C#N)CC#N, C7H8N4

Harmonic vibrations (cm^-1): 38, 75, 96, 133, 143, 185, 214, 264, 312, 346, 364, 369, 394, 401, 490, 550, 596, 653, 690, 820, 853, 890, 942, 961, 984, 1032, 1075, 1123, 1172, 1229, 1267, 1291, 1342, 1355, 1385, 1411, 1473, 1480, 1483, 1681, 2277, 2296, 2303, 3062, 3069, 3072, 3116, 3123, 3126, 3504, 3588
Zero-point energy: 383 kJ/mol
Entropy at 298.15 K (vibrations below 60 cm^-1 counted as 60): 439.7 J/(mol K)
Rotational constants (GHz): 1.924, 0.703, 0.689

### N#CCC[C@@](N)(C#N)c1ccc(F)cc1, C11H10FN3

Harmonic vibrations (cm^-1): 32, 35, 68, 106, 135, 147, 182, 221, 248, 294, 304, 361, 370, 400, 412, 424, 431, 460, 528, 566, 586, 614, 642, 669, 733, 816, 835, 836, 851, 867, 908, 932, 964, 971, 990, 1034, 1064, 1095, 1119, 1143, 1182, 1225, 1252, 1270, 1277, 1322, 1330, 1333, 1379, 1390, 1442, 1475, 1479, 1551, 1643, 1658, 1674, 2272, 2296, 3064, 3065, 3111, 3124, 3190, 3206, 3219, 3220, 3504, 3593
Zero-point energy: 503 kJ/mol
Entropy at 298.15 K (vibrations below 60 cm^-1 counted as 60): 488.3 J/(mol K)
Rotational constants (GHz): 1.423, 0.312, 0.283